## Calculated reaction energies (gas phase, 298.15 K, machine-learned potential, ±0.03 eV)

reaction: type | ΔH (eV) | Gibbs energy of reaction (eV)
CSC=CC#N + [H][H] -> CSCCC#N: hydrogenation of the C=C bond | -1.158 | -0.786
CSC=CC#N + BrBr -> CSC(Br)C(Br)C#N: addition of bromine to the C=C bond | -0.729 | -0.220
CSC=CC#N + Cl -> CSC(Cl)CC#N: addition of hydrogen chloride to the C=C bond | -0.446 | 0.024
CSC=CC#N + C=CC=C -> CSC1CC=CCC1C#N: Diels-Alder reaction with 1,3-butadiene | -1.645 | -0.990
CSC=CC#N + O -> CSCC(O)C#N: addition of water to the C=C bond | -0.257 | 0.251
CSC=CC#N + O -> CSC=CC(N)=O: addition of water to the C≡N bond | -0.805 | -0.362
CSC=CC#N + ClCl -> N#CC=CSCCl + Cl: chlorination of a saturated carbon | -1.117 | -1.082
CSC=CC#N + Br -> CSCC(Br)C#N: addition of hydrogen bromide to the C=C bond | -0.419 | 0.053
C=C(C)C1C=C1C(C)(C)C + [H][H] -> CC(C)C1C=C1C(C)(C)C: hydrogenation of the C=C bond | -1.137 | -0.768
C=C(C)C1C=C1C(C)(C)C + ClCl -> C=C(CCl)C1C=C1C(C)(C)C + Cl: chlorination of a saturated carbon | -1.213 | -1.183
C=C(C)C1C=C1C(C)(C)C + O -> C=C(C)C1CC1(O)C(C)(C)C: addition of water to the C=C bond | -1.330 | -0.793
C=C(C)C1C=C1C(C)(C)C + C -> C=C(C)C1C=C1C(C)C + CC: exchange of groups with methane | 0.238 | 0.181
C=C(C)C1C=C1C(C)(C)C + Cl -> CC(CCl)C1C=C1C(C)(C)C: addition of hydrogen chloride to the C=C bond | -0.500 | -0.039
C=C(C)C1C=C1C(C)(C)C + BrBr -> CC(C)(C)C1=CC1C(C)(Br)CBr: addition of bromine to the C=C bond | -1.202 | -0.672
C=C(C)C1C=C1C(C)(C)C + ClCl -> C=C(C)C1C=C1C(C)(C)CCl + Cl: chlorination of a saturated carbon | -1.226 | -1.196
C=C(C)C1C=C1C(C)(C)C + Cl -> CC(C)(C)C1=CC1C(C)(C)Cl: addition of hydrogen chloride to the C=C bond | -0.750 | -0.255
OCc1ccc(C(F)(F)F)o1 + ClCl -> OCc1cc(Cl)c(C(F)(F)F)o1 + Cl: chlorination of the aromatic ring | -1.001 | -0.976
OCc1ccc(C(F)(F)F)o1 + O[N+](=O)[O-] -> O=[N+]([O-])c1cc(CO)oc1C(F)(F)F + O: nitration of the aromatic ring with nitric acid | -0.899 | -0.826
OCc1ccc(C(F)(F)F)o1 + ClCl -> OCc1oc(C(F)(F)F)cc1Cl + Cl: chlorination of the aromatic ring | -1.100 | -1.078
OCc1ccc(C(F)(F)F)o1 + ClCl -> OC(Cl)c1ccc(C(F)(F)F)o1 + Cl: chlorination of a saturated carbon | -1.333 | -1.291
OCc1ccc(C(F)(F)F)o1 + C -> Cc1ccc(CO)o1 + FC(F)F: exchange of groups with methane | 0.025 | -0.056
OCc1ccc(C(F)(F)F)o1 + C -> CO + Cc1ccc(C(F)(F)F)o1: exchange of groups with methane | 0.127 | 0.043
OCc1ccc(C(F)(F)F)o1 + O[N+](=O)[O-] -> O=[N+]([O-])c1cc(C(F)(F)F)oc1CO + O: nitration of the aromatic ring with nitric acid | -1.160 | -1.067
OCc1ccc(C(F)(F)F)o1 -> O=Cc1ccc(C(F)(F)F)o1 + [H][H]: loss of hydrogen from the alcohol | 0.724 | 0.366